Computed geometry (isolated molecules, Å, at the energy minimum)

CC(=O)/C(=N\c1cnc(C#N)s1)c1snc(C(C)C)c1O, C13H12N4O2S2:

Rotational constants (GHz): 0.605, 0.127, 0.110

33
C13H12N4O2S2
C -1.12 -2.66 -2.75
C 1.00 3.73 2.01
H 0.96 4.81 2.12
C -0.76 3.45 3.79
O -0.40 1.78 -0.30
C 1.38 -3.25 -0.42
H -1.79 -3.09 -2.02
C -0.32 1.05 0.82
H -1.72 3.01 4.05
C 0.06 -2.68 0.03
H 1.38 -4.32 -0.26
O -0.77 -3.30 0.66
C -0.31 1.64 2.12
H -0.41 1.15 -1.04
H -0.82 4.53 3.91
S 0.48 -1.12 -3.98
N -0.24 0.76 3.10
C -0.20 -2.52 -4.73
N -0.30 -0.69 -1.44
H 1.58 -3.01 -1.46
H -1.10 3.52 1.67
C -0.37 -1.53 -2.54
N -1.01 -3.22 -3.98
N 0.44 -3.10 -7.16
C -0.36 3.12 2.36
S -0.18 -0.78 2.54
H 2.16 -2.79 0.18
C -0.24 -0.33 0.88
C -0.18 -1.20 -0.25
H 1.28 3.50 0.98
H -0.02 3.07 4.49
C 0.14 -2.86 -6.07
H 1.77 3.35 2.68

CC(=O)/C(=N/c1oc(F)cc1C)N1S[C@@](S)(C(=O)CN)C[C@@H]1C#N, C14H15FN4O3S2:

Rotational constants (GHz): 0.346, 0.146, 0.119

39
C14H15FN4O3S2
C 1.12 -4.84 1.30
H -0.63 -4.37 3.72
C -2.37 4.01 -1.36
C -0.23 2.58 -0.99
H 0.99 3.09 0.71
H 1.09 -2.75 -2.74
H 2.42 -1.80 -3.46
H -3.25 4.82 0.27
C 1.42 -0.82 -1.88
H -0.53 1.33 1.49
C 0.30 1.03 0.85
S 0.44 3.35 -2.49
C 0.30 -3.69 1.77
C 0.83 2.24 0.06
H -4.04 5.16 -1.13
H 1.89 -5.09 2.03
H 1.75 1.96 -0.44
H 1.60 -4.59 0.36
C 0.60 -0.98 -0.63
C 0.15 -2.49 1.13
N 0.72 -2.11 -0.03
O -0.68 -1.66 1.88
C 1.35 0.43 1.67
S -1.13 0.98 -1.28
N -0.22 0.08 -0.15
C 1.92 -2.07 -2.54
O -1.32 3.78 0.76
F -1.82 -1.78 3.78
H -2.62 3.22 -2.07
C -1.03 -2.38 2.94
O 1.70 0.29 -2.29
H 2.61 -2.59 -1.88
C -1.31 3.50 -0.41
H 0.50 -5.73 1.16
C -0.49 -3.62 2.96
N 2.21 -0.00 2.31
H -1.88 4.80 -1.95
N -3.54 4.44 -0.63
H 1.20 2.29 -2.81

CC(=O)/C(=N\c1oc(F)cc1C)N1S[C@@](S)(C(=O)CN)C[C@H]1C#N, C14H15FN4O3S2:

Rotational constants (GHz): 0.409, 0.116, 0.107

39
C14H15FN4O3S2
O 1.44 -0.50 3.10
H -2.97 2.64 0.47
H -0.12 -3.93 -3.33
O 2.35 -3.51 -1.76
C -1.31 -1.00 -0.30
C 1.37 -2.97 -2.23
H 1.33 -4.70 -5.02
H 2.33 -4.68 -3.71
H -1.24 -1.47 -2.43
H 2.93 0.51 0.79
H 0.49 -2.46 -4.09
F 0.83 4.12 4.35
C -1.60 3.39 1.91
C 0.69 -1.85 -1.46
N 1.78 -4.10 -4.33
H -2.64 4.37 0.32
C -1.08 4.34 2.86
H 2.56 -0.47 -1.88
C 0.80 -3.37 -3.56
C 0.03 0.20 1.34
N -0.85 1.13 1.28
H -1.19 -2.89 -1.37
C -2.78 3.55 1.03
O 0.21 2.51 2.93
N -0.23 -0.99 0.69
C -0.78 2.31 1.97
H 3.16 1.28 2.38
C 1.34 0.21 2.13
C -0.02 3.74 3.42
H -1.46 5.32 3.10
S 1.02 -2.09 0.31
C -2.57 -1.51 0.26
N -3.57 -1.92 0.66
H -1.48 0.04 -0.60
S 1.26 -0.26 -2.13
H 2.06 2.00 1.17
C -0.84 -1.86 -1.49
C 2.44 1.07 1.59
H -3.67 3.78 1.61